Conformers of CP(C)[C@@H]1C[C@@H]1CCCc1nc[nH]n1 (computed, gas phase, atoms numbered as in the SMILES, hydrogens last, ±0.1 kcal/mol):

conformer  shape                                                                                         energy above the lowest (kcal/mol)
1          C1-P2-C4-C5 -81°; C5-C6-C7-C8 -150°; C6-C7-C8-C9 -62°; C7-C8-C9-C10 79°; C8-C9-C10-N11 57°    0.00
2          C1-P2-C4-C5 177°; C5-C6-C7-C8 -143°; C6-C7-C8-C9 -56°; C7-C8-C9-C10 175°; C8-C9-C10-N11 -66°  0.06
3          C1-P2-C4-C5 178°; C5-C6-C7-C8 -154°; C6-C7-C8-C9 -180°; C7-C8-C9-C10 64°; C8-C9-C10-N11 61°   0.16
4          C1-P2-C4-C5 176°; C5-C6-C7-C8 -153°; C6-C7-C8-C9 178°; C7-C8-C9-C10 -176°; C8-C9-C10-N11 61°  0.20
5          C1-P2-C4-C5 178°; C5-C6-C7-C8 -148°; C6-C7-C8-C9 -55°; C7-C8-C9-C10 -57°; C8-C9-C10-N11 96°   0.44